Reaction thermochemistry, calculated (gas phase, 298.15 K, machine-learned potential, ±0.04 eV)

reaction	type	ΔH (eV)
CC(c1ccccc1)N(C)C + O[N+](=O)[O-] (nitric acid) -> CC(c1cccc([N+](=O)[O-])c1)N(C)C + O (water)	nitration of the aromatic ring with nitric acid	-1.349
CC(c1ccccc1)N(C)C + ClCl (chlorine) -> CN(C)C(CCl)c1ccccc1 + Cl (hydrogen chloride)	chlorination of a saturated carbon	-1.179
CCC(CN)c1ccccc1 + ClCl (chlorine) -> CCC(CN)c1ccccc1Cl + Cl (hydrogen chloride)	chlorination of the aromatic ring	-1.238
CCC(CN)c1ccccc1 + C (methane) -> CC (ethane) + CC(CN)c1ccccc1	exchange of groups with methane	0.130
CCC(N)c1ccccc1 + C (methane) -> CC (ethane) + CC(N)c1ccccc1	exchange of groups with methane	0.128
CCC(N)c1ccccc1 + O[N+](=O)[O-] (nitric acid) -> CCC(N)c1ccccc1[N+](=O)[O-] + O (water)	nitration of the aromatic ring with nitric acid	-1.205
CN(C)C(OC(F)(F)F)c1ccccc1 + O[N+](=O)[O-] (nitric acid) -> CN(C)C(OC(F)(F)F)c1cccc([N+](=O)[O-])c1 + O (water)	nitration of the aromatic ring with nitric acid	-1.307
CN(C)C(OC(F)(F)F)c1ccccc1 + ClCl (chlorine) -> CN(C)C(OC(F)(F)F)c1ccccc1Cl + Cl (hydrogen chloride)	chlorination of the aromatic ring	-1.236
COC(=O)C(CC#N)c1ccccc1 + ClCl (chlorine) -> COC(=O)C(Cl)(CC#N)c1ccccc1 + Cl (hydrogen chloride)	chlorination of a saturated carbon	-1.057
COC(=O)C(CC#N)c1ccccc1 + O[N+](=O)[O-] (nitric acid) -> COC(=O)C(CC#N)c1ccccc1[N+](=O)[O-] + O (water)	nitration of the aromatic ring with nitric acid	-1.225
COC(=O)C(NC(C)=O)c1ccccc1 + C (methane) -> CC (ethane) + COC(=O)C(NC=O)c1ccccc1	exchange of groups with methane	0.395
COC(=O)C(NC(C)=O)c1ccccc1 + ClCl (chlorine) -> COC(=O)C(NC(C)=O)c1ccccc1Cl + Cl (hydrogen chloride)	chlorination of the aromatic ring	-1.277
COC(=O)C(OC(C)=O)c1ccccc1 + O (water) -> CC(=O)OC(C(=O)O)c1ccccc1 + CO (methanol)	hydrolysis of the C(=O)-O bond	0.240
COC(=O)C(OC(C)=O)c1ccccc1 + O (water) -> CC(=O)O (acetic acid) + COC(=O)C(O)c1ccccc1	hydrolysis of the C(=O)-O bond	0.063
COC(=O)C(c1ccccc1)c1ccc(F)cc1 + O[N+](=O)[O-] (nitric acid) -> COC(=O)C(c1ccccc1)c1ccc(F)cc1[N+](=O)[O-] + O (water)	nitration of the aromatic ring with nitric acid	-1.219
COC(=O)C(c1ccccc1)c1ccc(F)cc1 + ClCl (chlorine) -> COC(=O)C(c1ccc(F)cc1)c1cccc(Cl)c1 + Cl (hydrogen chloride)	chlorination of the aromatic ring	-1.271
COC(=O)C(c1ccccc1)c1cccs1 + C (methane) -> COC(=O)Cc1ccccc1 + Cc1cccs1 (2-methylthiophene)	exchange of groups with methane	0.086
COC(=O)C(c1ccccc1)c1cccs1 + O[N+](=O)[O-] (nitric acid) -> COC(=O)C(c1ccccc1)c1ccc([N+](=O)[O-])s1 + O (water)	nitration of the aromatic ring with nitric acid	-1.170
COC(CC#N)c1ccccc1 + O[N+](=O)[O-] (nitric acid) -> COC(CC#N)c1cccc([N+](=O)[O-])c1 + O (water)	nitration of the aromatic ring with nitric acid	-1.304
COC(CC#N)c1ccccc1 + O[N+](=O)[O-] (nitric acid) -> COC(CC#N)c1ccc([N+](=O)[O-])cc1 + O (water)	nitration of the aromatic ring with nitric acid	-1.296
COC(c1ccccc1)[Si](C)(C)C + ClCl (chlorine) -> COC(Cl)(c1ccccc1)[Si](C)(C)C + Cl (hydrogen chloride)	chlorination of a saturated carbon	-1.451
COC(c1ccccc1)[Si](C)(C)C + ClCl (chlorine) -> COC(c1ccccc1Cl)[Si](C)(C)C + Cl (hydrogen chloride)	chlorination of the aromatic ring	-1.298
COCC(Cc1ccccc1)c1ccccc1 + C (methane) -> COCCCc1ccccc1 + Cc1ccccc1 (toluene)	exchange of groups with methane	0.175
COCC(Cc1ccccc1)c1ccccc1 + C (methane) -> CCOC + c1ccc(CCc2ccccc2)cc1	exchange of groups with methane	0.167